Deprotonation enthalpies of CC(=O)OC(C)Cc1ccc(C)cc1 (calculated, isolated molecules, 298.15 K, ±2 kJ/mol)

ion formed: atom; deprotonation enthalpy (kJ/mol)
[CH2-]C(=O)OC(C)Cc1ccc(C)cc1: C; 1540.8